# Proton affinities (calculated, gas phase, 298.15 K, ±0.6 kcal/mol)

## CC(=O)CC(=O)C=CC(O)S(C)(=O)=O

ion formed: atom; proton affinity (kcal/mol)
CC(=O)CC(=[OH+])C=CC(O)S(C)(=O)=O: O; 209.1
CC(=O)CC(=O)C=CC(O)S(C)(=O)=[OH+]: O; 206.4

## CC(C)(C)C1CCCOC(S(C)(=O)=O)CC1

CC(C)(C)C1CCCOC(S(C)(=O)=[OH+])CC1: O; 200.8
CC(C)(C)C1CCC[OH+]C(S(C)(=O)=O)CC1: O; 196.4

## CS(=O)(=O)c1cccc(NCC(N)=O)c1

CS(=O)(=O)c1cccc([NH2+]CC(N)=O)c1: N; 214.7
CS(=O)(=O)c1cccc(NCC(N)=[OH+])c1: O; 212.2
CS(=O)(=[OH+])c1cccc(NCC(N)=O)c1: O; 205.0

## CSc1cc2ccc(-c3ccccc3)cc2o1

C[SH+]c1cc2ccc(-c3ccccc3)cc2o1: S; 198.4

## COC(=O)c1ccco1

COC(=[OH+])c1ccco1: O; 204.7
C[OH+]C(=O)c1ccco1: O; 183.0

## CC(=O)c1ccc(N[N+](=O)[O-])cc1

CC(=[OH+])c1ccc(N[N+](=O)[O-])cc1: O; 205.1

## CN(C)c1cc(S(C)(=O)=O)on1

CN(C)c1cc(S(C)(=O)=O)o[nH+]1: N; 212.7
C[NH+](C)c1cc(S(C)(=O)=O)on1: N; 206.7
CN(C)c1cc(S(C)(=O)=[OH+])on1: O; 191.9